One bond to hydrogen stretched or pressed: computed positions (Å) and forces (meV/Å, ±9); atoms in the order of the SMILES, hydrogens last

| molecule | bond | relaxed length (Å) | length (Å) | force on H, away from its neighbour (meV/Å) | energy above the relaxed shape (meV) |
| --- | --- | --- | --- | --- | --- |
| CC#C/C=C/C=N/C(C)(C)C | C9–H20 | 1.089 | 1.416 | -4505 | 997 |

CC#C/C=C/C=N/C(C)(C)C

| atom | x (Å) | y (Å) | z (Å) | Fx (meV/Å) | Fy (meV/Å) | Fz (meV/Å) |
| --- | --- | --- | --- | --- | --- | --- |
| C1 | -0.806 | 2.984 | 5.371 | 1 | -17 | 20 |
| C2 | -0.568 | 2.539 | 4.003 | 19 | -21 | -64 |
| C3 | -0.369 | 2.156 | 2.873 | -9 | 24 | 45 |
| C4 | -0.131 | 1.734 | 1.537 | 5 | -17 | 19 |
| C5 | -0.182 | 0.450 | 1.136 | 0 | 18 | -11 |
| C6 | 0.067 | 0.072 | -0.243 | 11 | -19 | -47 |
| N7 | 0.008 | -1.150 | -0.604 | 47 | 45 | 19 |
| C8 | 0.264 | -1.474 | -2.021 | -427 | -57 | 153 |
| C9 | 0.124 | -2.986 | -2.144 | -3297 | -949 | 960 |
| C10 | -0.768 | -0.789 | -2.915 | 12 | 26 | -25 |
| C11 | 1.679 | -1.057 | -2.415 | 24 | -134 | -9 |
| H12 | 0.063 | 2.785 | 5.996 | -9 | 5 | -10 |
| H13 | -1.010 | 4.052 | 5.398 | 1 | 17 | 2 |
| H14 | -1.659 | 2.462 | 5.801 | 0 | 0 | 1 |
| H15 | 0.104 | 2.505 | 0.812 | -2 | 5 | -6 |
| H16 | -0.413 | -0.346 | 1.830 | -3 | -11 | 12 |
| H17 | 0.302 | 0.890 | -0.934 | -10 | 0 | 15 |
| H18 | 0.840 | -3.482 | -1.491 | -261 | -103 | 123 |
| H19 | 0.302 | -3.310 | -3.171 | -268 | -78 | 52 |
| H20 | -1.177 | -3.388 | -1.756 | 4144 | 1252 | -1246 |
| H21 | -1.776 | -1.059 | -2.602 | 28 | -10 | 4 |
| H22 | -0.630 | -1.102 | -3.950 | -10 | 3 | 9 |
| H23 | -0.672 | 0.296 | -2.874 | 9 | 2 | -6 |
| H24 | 2.407 | -1.515 | -1.745 | 10 | 12 | 0 |
| H25 | 1.804 | 0.025 | -2.372 | -30 | -6 | 10 |
| H26 | 1.894 | -1.382 | -3.432 | 18 | 10 | -21 |